**Computed isomers (gas phase, 298.15 K)**

C11H9FO4 (±0.03 eV)

isomer,enthalpy above the lowest of these (eV)
COC(=O)C(=O)CC(=O)c1ccc(F)cc1,0.841
O=CCC(=O)OC(=O)Cc1ccc(F)cc1,0.532
O=C(O)CC(=O)C(=O)Cc1ccc(F)cc1,0.344
O=C(O)COC(=O)/C=C/c1ccc(F)cc1,0.282
O=C(/C=C(\O)C(=O)O)Cc1ccc(F)cc1,0.268
O=C(O)CC(=O)CC(=O)c1ccc(F)cc1,0.128
CC(=O)OC(=O)CC(=O)c1ccc(F)cc1,0.118
O=C(O)CC(=O)/C=C(\O)c1ccc(F)cc1,0.000

C13H27N3O3S3 (±0.014 eV)

isomer,enthalpy above the lowest of these (eV)
CS[C@H]1NC[C@]2(OCC(C)(C)C)CCN[C@@H](S(N)(=O)=O)[C@H]2S1,0.130
CS[C@H]1NC[C@]2(OCC(C)(C)C)CCN[C@H](S(N)(=O)=O)[C@H]2S1,0.092
CS[C@H]1NC[C@]2(OCC(C)(C)C)CCN[C@@H](S(N)(=O)=O)[C@@H]2S1,0.083
CS[C@H]1NC[C@]2(OCC(C)(C)C)CCN[C@H](S(N)(=O)=O)[C@@H]2S1,0.000

C8H11NO3 (±0.01 eV)

isomer,enthalpy above the lowest of these (eV)
O=C(O)[C@@H]1NC(=O)[C@@H]1C1CCC1,0.003
O=C(O)[C@H]1NC(=O)[C@@H]1C1CCC1,0.000

C4H7NO4Si (±0.009 eV)

isomer,enthalpy above the lowest of these (eV)
O=C([SiH3])/C=C\[C@H](O)[N+](=O)[O-],0.100
O=C([SiH3])/C=C/[C@H](O)[N+](=O)[O-],0.000

C10H11F3O2S (±0.03 eV)

isomer,enthalpy above the lowest of these (eV)
COc1ccc(CSCOC(F)(F)F)cc1,0.510
CS(=O)(=O)CCc1cccc(C(F)(F)F)c1,0.000

C11H21F3NOPS (±0.012 eV)

isomer,enthalpy above the lowest of these (eV)
C[C@H](O)C[C@H]1CCN[C@H](P(C)C)S[C@H]1C(F)(F)F,0.091
C[C@H](O)C[C@H]1CCN[C@H](P(C)C)S[C@@H]1C(F)(F)F,0.068
C[C@H](O)C[C@H]1CCN[C@@H](P(C)C)S[C@H]1C(F)(F)F,0.001
C[C@H](O)C[C@H]1CCN[C@@H](P(C)C)S[C@@H]1C(F)(F)F,0.000

C12H14O2 (±0.01 eV)

isomer,enthalpy above the lowest of these (eV)
C=CC/C=C\O[C@H](C=C)c1ccco1,0.009
C=CC/C=C/O[C@H](C=C)c1ccco1,0.000

C5H8O (±0.013 eV)

isomer,enthalpy above the lowest of these (eV)
C=C/C=C/OC,0.870
C=C/C=C/CO,0.621
C=CCC(C)=O,0.000